**Computed electron affinities of radicals (gas phase, 298.15 K, from a machine-learned potential, ±3 kJ/mol)**

radical	anion	electron affinity (kJ/mol)
[NH]S(=O)(=O)C1CCSCCC(C(=O)c2cccc3ncccc23)C1	[NH-]S(=O)(=O)C1CCSCCC(C(=O)c2cccc3ncccc23)C1	340
NS(=O)(=O)[C]1CCSCCC(C(=O)c2cccc3ncccc23)C1	NS(=O)(=O)[C-]1CCSCCC(C(=O)c2cccc3ncccc23)C1	211
NS(=O)(=O)C1CCSCC[C](C(=O)c2cccc3ncccc23)C1	NS(=O)(=O)C1CCSCC[C-](C(=O)c2cccc3ncccc23)C1	295
[NH]S(=O)(=O)C1CCc2cc(S(=O)(=O)C(Br)C=NO)ccc2N1	[NH-]S(=O)(=O)C1CCc2cc(S(=O)(=O)C(Br)C=NO)ccc2N1	413
NS(=O)(=O)[C]1CCc2cc(S(=O)(=O)C(Br)C=NO)ccc2N1	NS(=O)(=O)[C-]1CCc2cc(S(=O)(=O)C(Br)C=NO)ccc2N1	231
NS(=O)(=O)C1CCc2cc(S(=O)(=O)[C](Br)C=NO)ccc2N1	NS(=O)(=O)C1CCc2cc(S(=O)(=O)[C-](Br)C=NO)ccc2N1	296
NS(=O)(=O)C1CCc2cc(S(=O)(=O)C(Br)C=NO)ccc2[N]1	NS(=O)(=O)C1CCc2cc(S(=O)(=O)C(Br)C=NO)ccc2[N-]1	314
[NH]S(=O)(=O)C1CNC1	[NH-]S(=O)(=O)C1CNC1	329
NS(=O)(=O)[C]1CNC1	NS(=O)(=O)[C-]1CNC1	190
NS(=O)(=O)C1C[N]C1	NS(=O)(=O)C1C[N-]C1	131
[NH]S(=O)(=O)C1CNCC([N+](=O)[O-])C1	[NH-]S(=O)(=O)C1CNCC([N+](=O)[O-])C1	353
NS(=O)(=O)C1C[N]CC([N+](=O)[O-])C1	NS(=O)(=O)C1C[N-]CC([N+](=O)[O-])C1	200